## Conformers, calculated (gas phase, atoms numbered as in the SMILES, hydrogens last, ±0.1 kcal/mol)

### CS(=O)(=O)OCOC(F)(F)F

conformer	shape	ΔE (kcal/mol)
1	C1-S2-O5-C6 90°; S2-O5-C6-O7 -78°; O5-C6-O7-C8 -82°; C6-O7-C8-F9 -178°	0.00
2	C1-S2-O5-C6 -90°; S2-O5-C6-O7 81°; O5-C6-O7-C8 76°; C6-O7-C8-F9 -71°	0.05
3	C1-S2-O5-C6 -93°; S2-O5-C6-O7 80°; O5-C6-O7-C8 -178°; C6-O7-C8-F9 -60°	1.69
4	C1-S2-O5-C6 125°; S2-O5-C6-O7 -117°; O5-C6-O7-C8 93°; C6-O7-C8-F9 55°	2.00

### CS(=O)(=O)OCS

conformer	shape	ΔE (kcal/mol)
1	C1-S2-O5-C6 -175°; S2-O5-C6-S7 179°; O5-C6-S7-H13 76°	0.00
2	C1-S2-O5-C6 -180°; S2-O5-C6-S7 -180°; O5-C6-S7-H13 -180°	3.36

### CS(=O)(=O)OC[SiH3]

conformer	shape	ΔE (kcal/mol)
1	C1-S2-O5-C6 -180°; S2-O5-C6-Si7 179°	0.00
2	C1-S2-O5-C6 180°; S2-O5-C6-Si7 64°	0.83

### CS(=O)(=O)OCc1ccc(N)cc1

conformer	shape	ΔE (kcal/mol)
1	C1-S2-O5-C6 -93°; S2-O5-C6-C7 74°; O5-C6-C7-C8 -106°; C9-C10-N11-H21 -25°	0.00
2	C1-S2-O5-C6 -93°; S2-O5-C6-C7 74°; O5-C6-C7-C8 72°; C9-C10-N11-H21 -26°	0.09
3	C1-S2-O5-C6 -179°; S2-O5-C6-C7 -180°; O5-C6-C7-C8 89°; C9-C10-N11-H21 -157°	1.80
4	C1-S2-O5-C6 -179°; S2-O5-C6-C7 -170°; O5-C6-C7-C8 -96°; C9-C10-N11-H21 -26°	1.84
5	C1-S2-O5-C6 174°; S2-O5-C6-C7 -123°; O5-C6-C7-C8 -105°; C9-C10-N11-H21 26°	2.10

### CS(=O)(=O)OCc1ccccc1

conformer	shape	ΔE (kcal/mol)
1	C1-S2-O5-C6 -94°; S2-O5-C6-C7 74°; O5-C6-C7-C8 -106°	0.00
2	C1-S2-O5-C6 179°; S2-O5-C6-C7 -180°; O5-C6-C7-C8 90°	1.51
3	C1-S2-O5-C6 -179°; S2-O5-C6-C7 -176°; O5-C6-C7-C8 83°	1.52
4	C1-S2-O5-C6 -149°; S2-O5-C6-C7 -75°; O5-C6-C7-C8 99°	2.02

### CS(=O)(=O)OCc1ccncc1

conformer	shape	ΔE (kcal/mol)
1	C1-S2-O5-C6 -177°; S2-O5-C6-C7 -120°; O5-C6-C7-C8 57°	0.00
2	C1-S2-O5-C6 180°; S2-O5-C6-C7 -180°; O5-C6-C7-C8 90°	0.11
3	C1-S2-O5-C6 -176°; S2-O5-C6-C7 -166°; O5-C6-C7-C8 -106°	0.12
4	C1-S2-O5-C6 -177°; S2-O5-C6-C7 -176°; O5-C6-C7-C8 -154°	0.17